# Calculated geometry (gas phase, Å, at the energy minimum)

## N#CC/C=C(\O)CC(=O)O, C6H7NO3

Rotational constants (GHz): 2.867, 0.574, 0.539

17
N#CC/C=C(\O)CC(=O)O
O 2.399 -0.148 -2.434
H 0.058 1.650 0.994
H 2.409 -0.613 -3.282
H 2.186 -0.832 0.367
O -0.487 -1.543 0.292
C 1.575 -0.823 -1.630
C -2.708 1.699 1.106
H -1.775 0.672 2.650
H -2.291 -0.338 1.308
H 1.852 0.787 -0.251
O 0.984 -1.817 -1.984
H -0.134 -2.019 -0.475
C -1.833 0.615 1.562
C -0.471 0.710 0.940
C 0.116 -0.326 0.338
N -3.379 2.567 0.743
C 1.499 -0.239 -0.245

## CC(C)/C=C/OC[S@](C)=O, C7H14O2S

Rotational constants (GHz): 2.042, 0.510, 0.479

24
CC(C)/C=C/OC[S@](C)=O
H 2.171 -0.566 0.186
H 1.565 -2.269 3.503
O 1.861 -3.275 0.948
C -1.040 1.364 -1.351
C -2.211 0.474 -1.761
H -1.851 -0.388 -2.326
H 0.497 2.566 -2.305
H -2.750 0.104 -0.890
H -1.007 2.448 -3.229
H -2.909 1.021 -2.395
H 0.102 1.078 -3.167
C -0.089 0.606 -0.471
S 0.847 -2.232 1.245
C 0.592 -2.218 3.019
C 0.230 1.023 0.753
C -0.318 1.900 -2.586
H -0.191 1.922 1.182
O 1.091 0.443 1.648
H -0.002 -3.092 3.269
H 0.062 -1.306 3.291
H 2.647 -0.828 1.888
H 0.322 -0.310 -0.880
C 1.809 -0.674 1.210
H -1.428 2.212 -0.781

## CCc1cc(C#N)no1, C6H6N2O

Rotational constants (GHz): 5.846, 0.872, 0.805

15
CCc1cc(C#N)no1
H 1.798 1.214 0.824
O -0.195 -0.490 1.307
H -1.361 1.071 -1.298
N -1.534 -0.800 1.419
C 2.306 -0.514 -0.370
C -1.170 0.501 -0.409
C 1.415 0.685 -0.050
C -3.514 -0.318 0.197
H 1.953 -1.030 -1.260
C 0.011 0.283 0.221
C -2.103 -0.206 0.394
H 2.308 -1.222 0.456
N -4.650 -0.378 -0.009
H 3.329 -0.188 -0.545
H 1.406 1.391 -0.879

## CN(C)/C=C/[C@H](O)[S@](C)=O, C6H13NO2S

Rotational constants (GHz): 2.346, 0.507, 0.471

23
CN(C)/C=C/[C@H](O)[S@](C)=O
C 0.666 -0.321 -0.309
O -2.645 -1.424 -0.138
H 2.782 -1.298 -1.963
C 2.883 -0.515 -1.203
H -1.082 0.434 -1.263
H -1.549 1.567 3.405
H 3.700 0.144 -1.490
H 1.030 -0.957 0.492
H -0.290 1.134 2.217
H -1.111 -1.357 1.257
H 0.821 0.359 -2.988
H -3.356 -1.519 0.515
H -1.060 -0.140 3.228
C -1.204 0.807 2.710
C 1.273 1.004 -2.224
O -3.602 -0.157 2.128
H 0.551 1.771 -1.950
H 3.134 -0.984 -0.254
C -1.615 -0.734 0.507
H 2.149 1.488 -2.647
N 1.668 0.261 -1.049
C -0.660 -0.150 -0.457
S -2.484 0.588 1.475

## CN(C)/C=C\[C@H](O)[S@@](C)=O, C6H13NO2S

Rotational constants (GHz): 2.168, 0.599, 0.577

23
CN(C)/C=C\[C@H](O)[S@@](C)=O
C 0.360 3.132 0.982
O -0.241 -2.836 -2.217
H -1.858 -2.608 -1.007
H 0.225 -3.416 0.499
H 1.572 -2.259 0.785
H -0.641 3.578 0.962
H 1.778 -3.607 -0.369
H 0.445 0.918 -1.520
H 1.044 3.797 0.458
H 0.176 0.963 2.203
H -0.669 -1.102 1.710
H -0.968 1.972 -1.263
C -0.921 -1.057 -0.427
C -0.529 -0.441 0.865
H -1.261 -0.340 -1.174
N 0.390 1.822 0.362
S 0.489 -1.898 -1.308
H 0.641 2.666 -1.507
C 1.075 -2.897 0.059
O -1.879 -2.049 -0.210
C -0.011 0.770 1.153
C 0.099 1.838 -1.053
H 0.682 3.055 2.018

## OC/C=C/c1ccc(Cl)cc1, C9H9ClO

Rotational constants (GHz): 4.062, 0.322, 0.303

20
OC/C=C/c1ccc(Cl)cc1
H 3.202 -0.640 -2.277
H -3.225 2.278 0.638
Cl 4.928 -0.851 -0.031
C 2.613 -0.522 -1.379
C 0.469 -0.154 -0.294
H -3.532 0.391 -0.760
H -1.578 0.016 1.592
H -3.930 -0.430 0.752
C 3.222 -0.586 -0.136
H 2.975 -0.482 1.990
O -3.779 1.559 0.948
C -3.330 0.367 0.314
C 2.481 -0.435 1.031
H -1.329 0.179 -1.453
C 1.242 -0.305 -1.447
C -1.876 0.124 0.555
C 1.114 -0.220 0.946
C -0.975 0.066 -0.432
H 0.762 -0.255 -2.416
H 0.549 -0.098 1.860